Conformers (computed, gas phase, atoms numbered as in the SMILES, hydrogens last, from a machine-learned potential, ±0.4 kJ/mol):

O=C(C[C@H]1CO1)SC[N+](=O)[O-]

conformer	shape	relative energy (kJ/mol)
1	O1-C2-C3-C4 -44°; C2-C3-C4-C5 -148°; O1-C2-S7-C8 -5°; C2-S7-C8-N9 -88°; S7-C8-N9-O10 24°	0.00
2	O1-C2-C3-C4 -35°; C2-C3-C4-C5 -149°; O1-C2-S7-C8 -4°; C2-S7-C8-N9 -81°; S7-C8-N9-O10 10°	0.00
3	O1-C2-C3-C4 27°; C2-C3-C4-C5 95°; O1-C2-S7-C8 5°; C2-S7-C8-N9 84°; S7-C8-N9-O10 165°	1.15
4	O1-C2-C3-C4 8°; C2-C3-C4-C5 93°; O1-C2-S7-C8 4°; C2-S7-C8-N9 82°; S7-C8-N9-O10 -12°	1.41
5	O1-C2-C3-C4 -94°; C2-C3-C4-C5 -152°; O1-C2-S7-C8 3°; C2-S7-C8-N9 87°; S7-C8-N9-O10 156°	2.81

O=C(CCCO)SCC1CC1

conformer	shape	relative energy (kJ/mol)
1	O1-C2-C3-C4 -80°; C2-C3-C4-C5 71°; C3-C4-C5-O6 -74°; C4-C5-O6-H18 68°; O1-C2-S7-C8 6°; hydrogen bond O6-H···O1 1.97 Å	0.00
2	O1-C2-C3-C4 8°; C2-C3-C4-C5 -176°; C3-C4-C5-O6 60°; C4-C5-O6-H18 68°; O1-C2-S7-C8 1°	6.47
3	O1-C2-C3-C4 -3°; C2-C3-C4-C5 -177°; C3-C4-C5-O6 61°; C4-C5-O6-H18 67°; O1-C2-S7-C8 -2°	6.61
4	O1-C2-C3-C4 -19°; C2-C3-C4-C5 -72°; C3-C4-C5-O6 -60°; C4-C5-O6-H18 -68°; O1-C2-S7-C8 -2°	7.91
5	O1-C2-C3-C4 -17°; C2-C3-C4-C5 -71°; C3-C4-C5-O6 -61°; C4-C5-O6-H18 -68°; O1-C2-S7-C8 -1°	8.01

O=C(CCCO)SCCF

conformer	shape	relative energy (kJ/mol)
1	O1-C2-C3-C4 -72°; C2-C3-C4-C5 -61°; C3-C4-C5-O6 76°; C4-C5-O6-H17 -137°; O1-C2-S7-C8 10°	0.00
2	O1-C2-C3-C4 -86°; C2-C3-C4-C5 69°; C3-C4-C5-O6 -72°; C4-C5-O6-H17 74°; O1-C2-S7-C8 6°; hydrogen bond O6-H···O1 2.04 Å	0.29
3	O1-C2-C3-C4 -19°; C2-C3-C4-C5 -79°; C3-C4-C5-O6 52°; C4-C5-O6-H17 46°; O1-C2-S7-C8 0°; hydrogen bond O6-H···O1 2.28 Å	0.85
4	O1-C2-C3-C4 -11°; C2-C3-C4-C5 178°; C3-C4-C5-O6 60°; C4-C5-O6-H17 179°; O1-C2-S7-C8 -1°	3.46
5	O1-C2-C3-C4 81°; C2-C3-C4-C5 -68°; C3-C4-C5-O6 -64°; C4-C5-O6-H17 164°; O1-C2-S7-C8 -1°	4.67

O=C(CCCO)SC[SiH3]

conformer	shape	relative energy (kJ/mol)
1	O1-C2-C3-C4 -79°; C2-C3-C4-C5 50°; C3-C4-C5-O6 50°; C4-C5-O6-H16 -80°; O1-C2-S7-C8 4°; hydrogen bond O6-H···O1 2.16 Å	0.00
2	O1-C2-C3-C4 -78°; C2-C3-C4-C5 50°; C3-C4-C5-O6 50°; C4-C5-O6-H16 -80°; O1-C2-S7-C8 -1°; hydrogen bond O6-H···O1 2.15 Å	1.47
3	O1-C2-C3-C4 -77°; C2-C3-C4-C5 70°; C3-C4-C5-O6 -75°; C4-C5-O6-H16 67°; O1-C2-S7-C8 5°; hydrogen bond O6-H···O1 1.97 Å	3.49
4	O1-C2-C3-C4 25°; C2-C3-C4-C5 77°; C3-C4-C5-O6 -52°; C4-C5-O6-H16 -49°; O1-C2-S7-C8 4°	4.47
5	O1-C2-C3-C4 -32°; C2-C3-C4-C5 -67°; C3-C4-C5-O6 -61°; C4-C5-O6-H16 176°; O1-C2-S7-C8 -5°	5.47

O=C(CCCl)SCC(F)(F)F

conformer	shape	relative energy (kJ/mol)
1	O1-C2-C3-C4 -40°; C2-C3-C4-Cl5 -69°; O1-C2-S6-C7 -4°; C2-S6-C7-C8 -98°; S6-C7-C8-F9 180°	0.00
2	O1-C2-C3-C4 -43°; C2-C3-C4-Cl5 -68°; O1-C2-S6-C7 -3°; C2-S6-C7-C8 -102°; S6-C7-C8-F9 60°	0.08
3	O1-C2-C3-C4 23°; C2-C3-C4-Cl5 -179°; O1-C2-S6-C7 5°; C2-S6-C7-C8 100°; S6-C7-C8-F9 60°	1.74
4	O1-C2-C3-C4 -43°; C2-C3-C4-Cl5 -68°; O1-C2-S6-C7 -1°; C2-S6-C7-C8 -176°; S6-C7-C8-F9 -179°	6.68
5	O1-C2-C3-C4 0°; C2-C3-C4-Cl5 180°; O1-C2-S6-C7 0°; C2-S6-C7-C8 180°; S6-C7-C8-F9 61°	8.49

O=C(CCCl)SCCCO

conformer	shape	relative energy (kJ/mol)
1	O1-C2-C3-C4 -123°; C2-C3-C4-Cl5 60°; O1-C2-S6-C7 1°; C2-S6-C7-C8 94°; S6-C7-C8-C9 -69°; hydrogen bond O10-H···O1 1.99 Å	0.00
2	O1-C2-C3-C4 -47°; C2-C3-C4-Cl5 -67°; O1-C2-S6-C7 1°; C2-S6-C7-C8 78°; S6-C7-C8-C9 64°	5.59
3	O1-C2-C3-C4 -9°; C2-C3-C4-Cl5 179°; O1-C2-S6-C7 -3°; C2-S6-C7-C8 -78°; S6-C7-C8-C9 -179°	8.80
4	O1-C2-C3-C4 -1°; C2-C3-C4-Cl5 -179°; O1-C2-S6-C7 -1°; C2-S6-C7-C8 -79°; S6-C7-C8-C9 -179°	10.64
5	O1-C2-C3-C4 39°; C2-C3-C4-Cl5 68°; O1-C2-S6-C7 2°; C2-S6-C7-C8 79°; S6-C7-C8-C9 -177°	12.38